# Reaction energies (calculated, gas phase, 298.15 K, machine-learned potential, ±3 kJ/mol)

reaction: type; ΔH (kJ/mol); Gibbs energy of reaction (kJ/mol)
- O=C=NC[N+](=O)[O-] + 3 hydrogen ([H][H]) → NCN=C=O + 2 water (O): reduction of the nitro group with hydrogen; -453.3; -439.0
- O=C=NC[SiH3] + chlorine (ClCl) → O=C=NC([SiH3])Cl + hydrogen chloride (Cl): chlorination of a saturated carbon; -118.8; -115.6
- O=C=NCc1ccc(C(F)(F)F)cc1 + chlorine (ClCl) → O=C=NCc1ccc(C(F)(F)F)cc1Cl + hydrogen chloride (Cl): chlorination of the aromatic ring; -122.6; -119.3
- O=C=NCc1ccc(Cl)cc1 + nitric acid (O[N+](=O)[O-]) → O=C=NCc1ccc(Cl)cc1[N+](=O)[O-] + water (O): nitration of the aromatic ring with nitric acid; -112.5; -103.8
- O=C=NCc1ccc(F)cc1 + chlorine (ClCl) → O=C=NCc1ccc(F)cc1Cl + hydrogen chloride (Cl): chlorination of the aromatic ring; -121.4; -118.1
- O=C=NCc1ccccc1 + chlorine (ClCl) → O=C=NC(Cl)c1ccccc1 + hydrogen chloride (Cl): chlorination of a saturated carbon; -119.2; -115.1
- O=C=NCc1ccco1 + chlorine (ClCl) → O=C=NCc1ccc(Cl)o1 + hydrogen chloride (Cl): chlorination of the aromatic ring; -109.2; -106.5
- O=C=NCc1ccncc1 + chlorine (ClCl) → O=C=NC(Cl)c1ccncc1 + hydrogen chloride (Cl): chlorination of a saturated carbon; -118.5; -114.3